## Computed geometry (isolated molecules, Å, at the energy minimum)

### CN(C(=O)n1ccnn1)c1cncc(F)c1CC(=O)c1nn[nH]n1, C12H10FN9O2

34
CN(C(=O)n1ccnn1)c1cncc(F)c1CC(=O)c1nn[nH]n1 C12H10FN9O2
F -0.96 -2.52 2.95
H 0.22 -4.28 1.49
N 0.86 0.95 2.33
C -0.06 -3.37 0.97
C -0.75 -1.09 -0.33
C -0.22 0.68 -1.95
O -2.23 2.14 1.09
H -2.68 1.36 -1.48
H 0.08 -2.11 -2.02
H 4.34 0.89 -2.13
C -2.49 0.30 -1.40
C -0.70 -2.35 1.65
N 2.99 0.31 -0.57
N 1.98 1.63 2.16
O -0.56 1.33 -2.91
H 1.94 1.25 -3.53
N 1.18 0.57 -1.67
H -2.75 -0.20 -2.33
C 0.02 1.70 1.63
N 0.21 -3.29 -0.33
H 2.87 1.31 2.51
H -3.09 -0.11 -0.59
N 1.71 0.21 -0.47
H -2.86 -0.18 1.70
N 1.87 2.71 1.41
C -1.41 1.33 1.46
C -1.07 -1.16 1.03
C -1.78 -0.09 1.82
H -1.55 -0.24 2.87
C 2.16 0.91 -2.54
N -1.08 0.08 -1.08
C -0.14 -2.17 -0.96
C 3.32 0.74 -1.83
N 0.61 2.77 1.06

Rotational constants (GHz): 0.321, 0.262, 0.234

### C=CC(=C=O)CSC, C6H8OS

16
C=CC(=C=O)CSC C6H8OS
H 1.29 -0.51 1.48
H 2.83 -0.57 -0.67
S 0.70 -1.71 -0.51
H 2.25 -1.21 -2.22
C -1.67 0.81 0.20
O 1.15 2.70 0.79
H 1.55 0.28 -1.57
C 0.36 -0.65 0.93
H -0.32 -1.23 1.56
C 1.95 -0.69 -1.30
H -2.03 1.82 0.03
C -0.27 0.67 0.60
H -2.21 -1.24 0.17
C 0.48 1.76 0.70
C -2.52 -0.21 0.04
H -3.54 -0.03 -0.24

Rotational constants (GHz): 1.907, 1.419, 0.922

### COC/C=C/C(O)O, C5H10O3

18
COC/C=C/C(O)O C5H10O3
H -1.67 1.57 -0.29
H -0.05 2.21 -0.04
H 2.67 -1.63 -0.56
H -0.03 0.40 -1.81
C 0.87 -2.07 -1.10
H 1.33 -2.36 -2.94
C -0.11 0.20 -0.75
O -0.73 0.93 1.43
C -0.67 1.31 0.08
O 0.93 -1.65 -2.44
H 0.28 -2.98 -1.01
H -0.65 2.87 2.17
H 0.22 -1.18 0.79
H -1.29 1.61 3.25
O 2.15 -2.44 -0.63
C 0.29 -0.97 -0.27
H -2.28 2.22 1.91
C -1.26 1.97 2.22

Rotational constants (GHz): 5.521, 0.813, 0.737

### C=CS(C)(=O)=O, C3H6O2S

12
C=CS(C)(=O)=O C3H6O2S
H 1.30 -2.67 -0.53
H 1.69 -0.22 -0.79
O 0.88 1.48 1.29
O -0.95 -0.18 1.58
H -0.29 1.80 -1.24
C 0.91 -0.64 -0.17
S -0.03 0.53 0.74
H -0.09 -2.28 0.64
C -0.97 1.35 -0.52
H -1.53 2.13 -0.00
H -1.64 0.64 -0.99
C 0.69 -1.94 -0.02

Rotational constants (GHz): 4.557, 2.529, 2.520

### CC(=O)Oc1ccc(F)cc1SCNN, C9H11FN2O2S

26
CC(=O)Oc1ccc(F)cc1SCNN C9H11FN2O2S
H -1.91 -0.95 -2.41
F 2.99 2.57 2.74
H -2.24 -1.78 -0.10
H -2.72 0.56 -2.97
C -0.39 -2.02 1.48
H 0.91 1.11 3.20
C -1.77 0.09 -2.72
H -1.12 0.10 -3.59
S -1.05 -0.30 1.67
H 2.05 1.71 -1.57
N -1.71 -2.58 -0.44
C 0.37 0.63 1.17
C -1.12 0.86 -1.62
C 2.25 1.99 1.78
H -2.18 -3.42 -0.12
O -0.00 0.20 -1.18
N -0.42 -2.58 0.16
H 3.46 2.78 0.21
H 0.18 -2.05 -0.46
C 1.82 1.58 -0.52
C 1.15 1.23 2.16
C 2.60 2.18 0.46
C 0.72 0.82 -0.17
H -1.02 -2.62 2.14
H 0.63 -2.02 1.86
O -1.47 1.91 -1.16

Rotational constants (GHz): 0.792, 0.405, 0.314